Relaxed molecules, calculated positions (Å). Atoms in no particular order

atom x y z
C1 -2.23 0.81 2.00
H2 0.75 -2.90 -1.32
N3 0.24 1.59 -2.24
C4 -0.92 0.17 2.03
C5 -0.33 -0.45 1.00
C6 2.50 -1.87 -0.82
H7 -0.05 -0.94 -2.62
S8 -1.09 -0.70 -0.56
H9 3.04 -2.77 -0.56
H10 0.72 2.48 -2.29
H11 -0.38 0.20 2.97
H12 0.65 -0.90 1.11
H13 -3.77 1.83 3.03
H14 1.48 0.81 -0.66
C15 1.12 0.57 -1.67
H16 1.99 0.47 -2.32
C17 0.40 -0.76 -1.63
H18 -2.31 1.33 4.05
C19 -2.80 1.35 3.08
H20 -0.57 1.72 -1.65
H21 3.04 -0.94 -0.73
H22 -2.74 0.83 1.05
C23 1.24 -1.93 -1.25

Bonds of each atom but hydrogen, with their lengths:
C1: C4 1.46, C19 1.34, H22 1.08
N3: H10 1.01, C15 1.46, H20 1.01
C4: C1 1.46, C5 1.34, H11 1.08
C5: C4 1.34, S8 1.75, H12 1.08
C6: H9 1.08, H21 1.08, C23 1.33
S8: C5 1.75, C17 1.84
C15: N3 1.46, H14 1.10, H16 1.09, C17 1.51
C17: H7 1.10, S8 1.84, C15 1.51, C23 1.49
C19: C1 1.34, H13 1.08, H18 1.09
C23: H2 1.09, C6 1.33, C17 1.49

Double bonds: C1=C19, C4=C5, C6=C23

SMILES: C=C/C=C\S[C@H](C=C)CN

Atoms in the order of the SMILES: C19, C1, C4, C5, S8, C17, C23, C6, C15, N3

atom x y z
H1 0.48 -2.99 0.99
H2 -2.17 0.37 -1.73
H3 0.33 2.63 -0.24
C4 -1.81 1.25 -2.27
O5 -1.25 2.21 -1.40
H6 -1.16 0.87 0.95
H7 1.70 -0.17 0.22
C8 -0.36 0.68 0.24
H9 1.23 -3.25 2.59
H10 -1.07 0.92 -3.01
S11 0.65 -0.99 2.27
C12 -0.09 1.76 -0.76
C13 0.70 -0.25 0.63
H14 2.19 -2.50 1.28
O15 -0.33 -0.68 -0.25
H16 0.65 1.40 -1.49
H17 -2.64 1.72 -2.78
C18 1.19 -2.61 1.72
O19 1.77 -0.38 3.02

Bonds of each atom but hydrogen, with their lengths:
C4: H2 1.09, O5 1.41, H10 1.10, H17 1.08
O5: C4 1.41, C12 1.40
C8: H6 1.09, C12 1.50, C13 1.46, O15 1.45
S11: C13 1.80, C18 1.79, O19 1.48
C12: H3 1.10, O5 1.40, C8 1.50, H16 1.10
C13: H7 1.08, C8 1.46, S11 1.80, O15 1.42
O15: C8 1.45, C13 1.42
C18: H1 1.09, H9 1.08, S11 1.79, H14 1.10
O19: S11 1.48

Double bond: S11=O19

SMILES: COC[C@H]1O[C@@H]1[S@@](C)=O

Atoms in the order of the SMILES: C4, O5, C12, C8, O15, C13, S11, C18, O19

atom x y z
H1 1.86 1.74 -1.18
H2 -1.92 1.72 2.20
H3 0.33 1.89 -0.31
C4 -0.69 -1.78 0.12
C5 -0.49 -0.55 -0.70
H6 -1.44 -2.50 -0.18
H7 0.65 0.03 1.78
N8 0.85 -0.05 -0.85
H9 1.07 -0.63 -2.89
H10 2.57 -0.42 -1.96
H11 0.33 1.62 -2.06
H12 0.19 -2.20 0.58
H13 -1.15 -0.42 -1.56
C14 1.54 -0.77 -1.90
H15 -0.30 2.00 3.02
O16 -1.03 0.00 3.07
C17 -0.42 0.17 1.79
C18 -1.15 -0.44 0.65
H19 1.55 -1.84 -1.67
H20 -2.21 -0.26 0.65
C21 -0.97 1.32 2.51
C22 0.84 1.37 -1.12

Bonds of each atom but hydrogen, with their lengths:
C4: C5 1.49, H6 1.08, H12 1.08, C18 1.51
C5: C4 1.49, N8 1.44, H13 1.09, C18 1.51
N8: C5 1.44, C14 1.45, C22 1.45
C14: N8 1.45, H9 1.10, H10 1.09, H19 1.09
O16: C17 1.43, C21 1.44
C17: H7 1.08, O16 1.43, C18 1.48, C21 1.46
C18: C4 1.51, C5 1.51, C17 1.48, H20 1.08
C21: H2 1.08, H15 1.08, O16 1.44, C17 1.46
C22: H1 1.09, H3 1.09, N8 1.45, H11 1.10

SMILES: CN(C)[C@H]1C[C@H]1[C@H]1CO1

Atoms in the order of the SMILES: C22, N8, C14, C5, C4, C18, C17, C21, O16

atom x y z
H1 -0.16 5.07 -0.31
N2 -1.06 -1.74 1.21
C3 -0.23 2.34 -2.31
H4 0.00 0.06 1.49
C5 1.11 -1.14 0.21
H6 -0.64 1.99 -3.25
H7 -3.17 -2.98 1.88
C8 0.05 -0.90 0.99
C9 0.82 3.21 0.11
C10 -1.10 -3.09 1.22
O11 1.37 -2.25 -0.50
H12 0.88 -3.00 -0.07
H13 0.72 0.47 -1.90
H14 3.07 -0.43 0.66
H15 -2.82 -4.19 0.63
H16 2.53 -0.13 -0.99
O17 -0.13 -3.79 0.97
O18 1.87 1.17 0.48
C19 -2.44 -3.71 1.53
C20 1.08 1.92 -0.34
C21 2.21 -0.13 0.05
H22 -2.29 -4.47 2.29
C23 0.03 4.06 -0.66
C24 0.55 1.47 -1.55
H25 -1.92 -1.27 1.46
H26 -1.10 4.30 -2.48
C27 -0.49 3.63 -1.88
H28 1.24 3.53 1.05

Bonds of each atom but hydrogen, with their lengths:
N2: C8 1.41, C10 1.35, H25 1.01
C3: H6 1.08, C24 1.39, C27 1.38
C5: C8 1.34, O11 1.34, C21 1.50
C8: N2 1.41, H4 1.08, C5 1.34
C9: C20 1.39, C23 1.39, H28 1.08
C10: N2 1.35, O17 1.22, C19 1.51
O11: C5 1.34, H12 0.99
O17: C10 1.22
O18: C20 1.36, C21 1.41
C19: H7 1.09, C10 1.51, H15 1.09, H22 1.09
C20: C9 1.39, O18 1.36, C24 1.40
C21: C5 1.50, H14 1.10, H16 1.09, O18 1.41
C23: H1 1.09, C9 1.39, C27 1.39
C24: C3 1.39, H13 1.07, C20 1.40
C27: C3 1.38, C23 1.39, H26 1.09

Double bonds: C5=C8, C10=O17
Aromatic bonds: C3:C24, C3:C27, C9:C20, C9:C23, C20:C24, C23:C27

SMILES: CC(=O)N/C=C(\O)COc1ccccc1

Atoms in the order of the SMILES: C19, C10, O17, N2, C8, C5, O11, C21, O18, C20, C24, C3, C27, C23, C9